Calculated positions (Å), displacements from the relaxed shape (Å), forces (eV/Å, ±0.009) and work on the way back, half of force times distance (eV), distorted molecules. Atoms in the order of the SMILES, hydrogens last

**CC(=O)[C@](O)(C#N)CP(C)C**

23
positions, displacements, forces, work
C -1.051 -1.781 1.781 0.027 -0.007 0.016 -1.351 -0.286 -1.688 0.031
C -0.656 -0.395 1.949 -0.027 -0.034 -0.017 3.046 3.930 3.608 0.139
O -0.019 0.060 2.976 0.023 0.033 0.028 -2.266 -1.903 -3.545 0.107
C -0.981 0.740 0.889 -0.037 0.057 0.026 1.352 -3.122 -0.958 0.126
O -0.324 1.881 1.159 -0.026 0.000 -0.018 1.092 1.487 1.880 0.031
C -2.412 0.851 0.900 0.005 -0.019 0.023 -5.006 0.979 -0.400 0.026
N -3.597 0.972 0.846 -0.028 0.004 -0.038 3.533 -0.489 0.243 0.055
C -0.507 0.247 -0.529 0.009 0.038 -0.002 -0.781 -1.727 0.224 0.037
P 1.320 -0.231 -0.610 0.037 0.004 -0.003 -0.746 0.296 -0.523 0.012
C 2.037 1.407 -1.045 0.020 0.022 -0.003 -0.790 -0.339 -0.889 0.010
C 1.263 -1.018 -2.306 0.006 -0.012 -0.033 -0.598 0.437 1.246 0.025
H -1.022 -2.282 2.713 0.031 0.016 -0.001 -0.060 -0.487 0.853 0.005
H -2.092 -1.777 1.336 -0.014 0.033 0.000 1.099 -0.322 0.490 0.013
H -0.369 -2.284 1.078 0.019 -0.027 0.006 -0.242 0.221 0.148 0.005
H 0.026 1.825 2.096 0.036 0.042 -0.003 -0.608 -0.181 -1.167 0.013
H -0.766 1.017 -1.247 -0.005 0.022 -0.002 0.026 0.156 -0.178 -0.002
H -1.094 -0.705 -0.816 0.000 -0.029 -0.017 0.756 1.405 0.408 0.024
H 1.919 2.058 -0.210 -0.024 0.001 -0.019 0.008 0.497 0.587 0.005
H 3.073 1.279 -1.274 0.004 0.038 0.011 0.731 -0.036 -0.056 0.000
H 1.547 1.864 -1.927 0.034 0.026 -0.030 0.120 -0.274 0.425 0.008
H 2.260 -1.193 -2.604 -0.022 0.000 -0.010 1.170 -0.294 -0.372 0.011
H 0.748 -1.963 -2.228 0.008 0.002 0.005 -0.154 -0.306 -0.047 0.001
H 0.788 -0.396 -3.041 0.019 -0.029 -0.031 -0.330 0.358 -0.290 0.004

Sum of the work: 0.687 eV. Energy above the relaxed shape: 0.705 eV

**CC(=O)N[C@H](C=O)/C=C/c1ccccc1**

28
positions, displacements, forces, work
C 3.930 2.276 0.388 -0.025 0.058 0.015 -0.572 -6.189 -0.337 0.175
C 2.605 1.847 -0.156 0.006 -0.011 0.022 -1.659 -0.841 -1.717 0.019
O 2.389 1.233 -1.212 -0.060 -0.052 0.030 1.261 0.538 0.830 0.039
N 1.522 2.207 0.559 -0.017 -0.028 -0.031 0.989 0.206 1.067 0.028
C 0.205 2.059 0.117 0.010 -0.015 0.013 -0.783 0.113 -3.426 0.027
C -0.674 3.083 0.788 0.024 -0.008 0.010 -4.108 -5.227 -7.261 0.065
O -0.404 3.782 1.614 -0.083 -0.052 -0.038 3.105 5.861 7.259 0.419
C -0.390 0.713 0.342 -0.030 0.014 -0.019 -0.424 -2.155 -0.922 0.000
C -0.747 -0.204 -0.644 0.007 -0.088 -0.021 1.543 4.051 0.619 0.179
C -1.268 -1.500 -0.490 0.025 -0.030 -0.022 -1.302 -1.512 0.692 0.001
C -1.401 -2.270 -1.713 -0.004 0.014 -0.114 -2.665 -4.344 8.533 0.511
C -1.904 -3.611 -1.534 -0.023 -0.028 -0.031 0.751 3.651 2.436 0.098
C -2.269 -4.006 -0.161 0.004 0.084 0.110 -0.469 -6.252 -9.388 0.780
C -2.147 -3.253 0.852 0.036 0.032 -0.011 -0.453 2.089 7.167 0.014
C -1.702 -1.953 0.827 -0.001 0.036 0.061 0.998 -1.225 -5.981 0.205
H 3.932 2.307 1.430 -0.022 0.013 -0.028 0.006 0.093 1.694 0.023
H 4.181 3.132 -0.001 -0.077 -0.045 0.041 1.510 4.644 -2.125 0.206
H 4.615 1.454 0.028 -0.057 -0.014 -0.026 -0.362 1.133 0.521 0.004
H 1.659 2.796 1.340 -0.008 -0.055 -0.037 0.038 0.597 0.849 0.032
H 0.192 2.240 -1.056 0.024 -0.018 -0.081 -0.141 -0.145 2.160 0.088
H -1.742 3.095 0.391 0.002 0.006 -0.044 0.661 -0.378 -0.074 -0.001
H -0.424 0.446 1.399 -0.029 0.055 -0.002 -0.152 -0.163 -0.173 0.002
H -0.583 0.137 -1.687 0.048 -0.090 -0.043 -0.045 -0.149 0.674 0.009
H -1.128 -1.887 -2.546 -0.043 0.005 0.013 1.782 2.383 -5.544 0.068
H -1.961 -4.185 -2.406 -0.013 0.012 -0.016 -0.391 -1.311 -0.706 0.000
H -2.616 -5.118 -0.215 0.032 -0.019 -0.023 0.476 2.172 1.019 0.025
H -2.437 -3.713 1.822 0.057 -0.042 -0.001 0.216 0.597 -0.548 0.006
H -1.574 -1.340 1.611 0.079 0.033 -0.043 0.190 1.758 2.683 0.021

Sum of the work: 3.044 eV. Energy above the relaxed shape: 2.904 eV

**C=CC[C@H](O)N(C)C**

21
positions, displacements, forces, work
C -3.211 0.625 0.678 -0.104 0.017 -0.171 -3.575 -5.219 1.713 0.005
C -2.170 1.096 0.260 -0.144 -0.038 -0.014 11.355 3.135 -6.928 0.829
C -0.832 0.323 -0.569 0.095 -0.002 -0.231 -3.520 -3.521 13.307 1.701
C 0.392 0.443 0.397 -0.012 -0.107 0.020 2.723 5.083 -4.220 0.330
O 0.776 1.980 0.164 0.006 0.092 0.047 -0.015 -2.044 0.912 0.073
N 1.700 -0.237 -0.048 0.208 0.095 -0.048 -5.245 -1.254 1.713 0.646
C 1.405 -1.584 0.707 0.026 0.062 0.104 -1.749 -0.188 -10.086 0.553
C 1.622 -0.397 -1.543 -0.082 0.031 -0.108 4.810 -2.957 0.831 0.288
H -3.294 -0.420 0.843 -0.033 0.043 -0.038 -0.843 -0.712 -0.157 -0.002
H -3.560 1.324 1.274 0.308 0.091 -0.018 -3.513 2.599 2.847 0.448
H -1.891 2.152 0.213 0.003 -0.057 -0.043 -0.527 -0.159 0.518 0.007
H -0.770 0.441 -1.492 0.027 -0.160 -0.107 0.999 1.699 -7.767 -0.293
H -1.115 -0.758 -0.317 0.067 -0.022 -0.024 0.078 0.946 -1.059 -0.005
H 0.359 0.419 1.463 0.107 0.021 0.011 -1.017 -0.663 0.497 0.059
H 1.654 1.996 0.594 0.001 -0.003 0.114 -0.622 0.178 -0.445 0.026
H 2.119 -2.207 0.351 -0.174 -0.001 -0.058 2.695 -2.046 0.196 0.239
H 0.424 -2.236 0.256 -0.113 -0.004 0.047 1.919 2.007 0.605 0.098
H 1.134 -1.520 1.608 -0.124 0.028 -0.072 -0.859 0.937 7.258 0.195
H 1.019 -1.281 -1.929 0.080 -0.248 0.010 0.122 1.468 0.554 0.174
H 2.848 -0.930 -1.592 0.175 -0.040 0.027 -3.325 1.800 -0.927 0.339
H 1.546 0.580 -2.083 -0.161 0.012 -0.214 0.110 -1.092 0.633 0.083

Sum of the work: 5.794 eV. Energy above the relaxed shape: 6.259 eV

**NCCC(O)(O)C=O**

17
positions, displacements, forces, work
N -0.407 1.946 0.820 0.000 0.000 0.000 -2.256 1.426 1.451 0.000
C -0.895 1.261 -0.388 0.000 0.000 0.000 -0.118 0.051 0.001 0.000
C 0.107 0.208 -0.839 0.000 0.000 0.000 0.054 0.001 0.004 0.000
C 0.252 -0.919 0.180 0.000 0.000 0.000 -0.008 0.000 0.044 0.000
O -1.002 -1.505 0.354 0.000 0.000 0.000 -0.002 0.038 -0.013 0.000
O 0.817 -0.470 1.381 0.000 0.000 0.000 0.003 -0.011 -0.021 0.000
C 1.244 -1.972 -0.301 0.000 0.000 0.000 0.014 -0.043 -0.018 0.000
O 0.953 -3.138 -0.390 0.000 0.000 0.000 0.009 0.043 0.006 0.000
H 0.316 2.611 0.580 0.000 0.000 0.000 -0.070 0.106 0.021 0.000
H -1.228 2.520 1.301 -0.075 0.051 0.043 2.409 -1.592 -1.478 0.163
H -1.094 1.951 -1.212 0.000 0.000 0.000 -0.001 -0.002 -0.013 0.000
H -1.830 0.766 -0.136 0.000 0.000 0.000 0.011 -0.002 -0.009 0.000
H 1.087 0.665 -1.003 0.000 0.000 0.000 -0.014 -0.009 0.004 0.000
H -0.227 -0.221 -1.784 0.000 0.000 0.000 -0.010 0.015 0.003 0.000
H -0.855 -2.453 0.459 0.000 0.000 0.000 0.004 -0.026 0.006 0.000
H 0.430 0.409 1.550 0.000 0.000 0.000 -0.013 0.009 0.012 0.000
H 2.257 -1.604 -0.526 0.000 0.000 0.000 -0.010 -0.003 0.002 0.000

Sum of the work: 0.163 eV. Energy above the relaxed shape: 0.183 eV